Conformers, computed (gas phase, atoms numbered as in the SMILES, hydrogens last, ±0.004 eV)

**OCc1cccc(B(O)O)c1**

conformer  shape                                                                                         energy above the lowest (eV)
1          H12-O1-C2-C3 -57°; O1-C2-C3-C4 135°; C6-C7-B8-O9 -177°; C7-B8-O9-H18 1°; C7-B8-O10-H19 -179°  0.000
2          H12-O1-C2-C3 56°; O1-C2-C3-C4 50°; C6-C7-B8-O9 2°; C7-B8-O9-H18 1°; C7-B8-O10-H19 -180°       0.003
3          H12-O1-C2-C3 54°; O1-C2-C3-C4 52°; C6-C7-B8-O9 2°; C7-B8-O9-H18 -180°; C7-B8-O10-H19 0°       0.013

**C=C[C@@H](CC)C[C@@H](C=C)CCO**

conformer  shape                                                                                     energy above the lowest (eV)
1          C1-C2-C3-C4 115°; C2-C3-C4-C5 -173°; C2-C3-C6-C7 62°; C3-C6-C7-C8 63°; C6-C7-C8-C9 -119°  0.000
2          C1-C2-C3-C4 125°; C2-C3-C4-C5 -65°; C2-C3-C6-C7 -75°; C3-C6-C7-C8 64°; C6-C7-C8-C9 -127°  0.097
3          C1-C2-C3-C4 118°; C2-C3-C4-C5 -63°; C2-C3-C6-C7 62°; C3-C6-C7-C8 144°; C6-C7-C8-C9 -116°  0.115
4          C1-C2-C3-C4 110°; C2-C3-C4-C5 62°; C2-C3-C6-C7 66°; C3-C6-C7-C8 67°; C6-C7-C8-C9 20°      0.128
5          C1-C2-C3-C4 8°; C2-C3-C4-C5 72°; C2-C3-C6-C7 176°; C3-C6-C7-C8 178°; C6-C7-C8-C9 2°       0.140

**C=C[C@H](CC)C[C@@H](C=C)CCO**

conformer  shape                                                                                      energy above the lowest (eV)
1          C1-C2-C3-C4 -121°; C2-C3-C4-C5 60°; C2-C3-C6-C7 -176°; C3-C6-C7-C8 58°; C6-C7-C8-C9 -120°  0.000
2          C1-C2-C3-C4 -106°; C2-C3-C4-C5 64°; C2-C3-C6-C7 -71°; C3-C6-C7-C8 74°; C6-C7-C8-C9 -124°   0.051
3          C1-C2-C3-C4 -107°; C2-C3-C4-C5 63°; C2-C3-C6-C7 -73°; C3-C6-C7-C8 71°; C6-C7-C8-C9 -129°   0.102
4          C1-C2-C3-C4 -125°; C2-C3-C4-C5 176°; C2-C3-C6-C7 49°; C3-C6-C7-C8 63°; C6-C7-C8-C9 -127°   0.114
5          C1-C2-C3-C4 115°; C2-C3-C4-C5 -69°; C2-C3-C6-C7 -72°; C3-C6-C7-C8 172°; C6-C7-C8-C9 6°     0.121

**NC(=O)[C@@H](O)C(=O)Cc1ccc(N)cc1**

conformer  shape                                                                                                                                                    energy above the lowest (eV)
1          H16-N1-C2-O3 -173°; N1-C2-C4-O5 -8°; C2-C4-O5-H19 122°; C2-C4-C6-O7 -120°; C4-C6-C8-C9 66°; hydrogen bond O5-H···O7 1.93 Å                               0.000
2          H16-N1-C2-O3 -9°; N1-C2-C4-O5 -178°; C2-C4-O5-H19 -3°; C2-C4-C6-O7 70°; C4-C6-C8-C9 75°; hydrogen bond N1-H···O7 2.17 Å; hydrogen bond O5-H···O3 1.93 Å  0.045
3          H16-N1-C2-O3 -5°; N1-C2-C4-O5 -20°; C2-C4-O5-H19 132°; C2-C4-C6-O7 -132°; C4-C6-C8-C9 -103°; hydrogen bond O5-H···O7 1.93 Å                              0.055

**O=C(O)[C@H]1C=C[C@@H](c2ccc(Cl)cc2)C=C1**

conformer  shape                                                  energy above the lowest (eV)
1          O1-C2-O3-H17 -1°; O1-C2-C4-C5 -23°; C6-C7-C8-C9 53°    0.000
2          O1-C2-O3-H17 0°; O1-C2-C4-C5 100°; C6-C7-C8-C9 63°     0.036
3          O1-C2-O3-H17 -178°; O1-C2-C4-C5 150°; C6-C7-C8-C9 85°  0.140